## Acidities of FC(F)(F)c1cccc2ccc(S)cc12, calculated (isolated molecules, 298.15 K, from a machine-learned potential, ±0.6 kcal/mol)

| ion formed | atom | deprotonation enthalpy (kcal/mol) |
| --- | --- | --- |
| FC(F)(F)c1cccc2ccc([S-])cc12 | S | 331.3 |